## Bond strengths (computed, isolated molecules, 298.15 K, ±0.5 kcal/mol)

### CC#CC1=CCCC1

bond: radicals formed | bond dissociation enthalpy (kcal/mol)
C-C: [C]#CC + [C]1=CCCC1 | 142.2
C-C: methyl radical, [CH3] + [C]#CC1=CCCC1 | 121.5
C-H: CC#CC1=[C]CCC1 + hydrogen atom, [H] | 114.7
C-H: CC#CC1=CC[CH]C1 + hydrogen atom, [H] | 96.8
C-H: [CH2]C#CC1=CCCC1 + hydrogen atom, [H] | 87.4
C-H: CC#CC1=CCC[CH]1 + hydrogen atom, [H] | 85.9
C-H: CC#CC1=C[CH]CC1 + hydrogen atom, [H] | 80.2

### COCCC(=N)OCN

N-H: COCCC(=N)OC[NH] + hydrogen atom, [H] | 102.5
N-H: COCCC(=[N])OCN + hydrogen atom, [H] | 97.4
C-O: COCC[C]=N + NC[O] | 96.4
C-H: COCCC(=N)O[CH]N + hydrogen atom, [H] | 96.0
C-H: [CH2]OCCC(=N)OCN + hydrogen atom, [H] | 94.6
C-H: COC[CH]C(=N)OCN + hydrogen atom, [H] | 93.7
C-H: CO[CH]CC(=N)OCN + hydrogen atom, [H] | 92.3
C-C: [CH2]COC + N=[C]OCN | 91.5
C-N: [CH2]OC(=N)CCOC + amino radical, [NH2] | 89.2
C-O: methoxy radical, C[O] + [CH2]CC(=N)OCN | 84.8
C-O: methyl radical, [CH3] + N=C(CC[O])OCN | 82.0
C-C: [CH2]OC + [CH2]C(=N)OCN | 78.3
C-O: COCCC(=N)[O] + [CH2]N | 78.1

### C#CN1CCCCC1=O

C-H: [C]#CN1CCCCC1=O + hydrogen atom, [H] | 123.3
C-N: [C]#C + O=C1CCCC[N]1 | 121.4
C-H: C#CN1C[CH]CCC1=O + hydrogen atom, [H] | 99.6
C-H: C#CN1CC[CH]CC1=O + hydrogen atom, [H] | 98.7
C-H: C#CN1[CH]CCCC1=O + hydrogen atom, [H] | 93.3
C-H: C#CN1CCC[CH]C1=O + hydrogen atom, [H] | 92.9

### OCC(Br)CCl

O-H: [O]CC(Br)CCl + hydrogen atom, [H] | 107.2
C-H: OC[C](Br)CCl + hydrogen atom, [H] | 98.9
C-H: OCC(Br)[CH]Cl + hydrogen atom, [H] | 96.0
C-O: hydroxyl radical, [OH] + [CH2]C(Br)CCl | 93.6
C-H: O[CH]C(Br)CCl + hydrogen atom, [H] | 93.1
C-C: OC[CH]Br + [CH2]Cl | 89.2
C-C: [CH2]O + ClC[CH]Br | 87.4
C-Cl: [CH2]C(Br)CO + chlorine atom, [Cl] | 81.9
C-Br: OC[CH]CCl + bromine atom, [Br] | 71.3